Electron affinities of radicals, calculated (gas phase, 298.15 K, ±0.6 kcal/mol)

{"radical": "CSc1cccc(C(=O)N[CH]S(C)(=O)=O)c1", "anion": "CSc1cccc(C(=O)N[CH-]S(C)(=O)=O)c1", "electron_affinity_kcal_per_mol": 49.9}
{"radical": "[O]CC=Cc1cccc(C=O)c1", "anion": "O=Cc1cccc(C=CC[O-])c1", "electron_affinity_kcal_per_mol": 55.6}
{"radical": "O=C(O)[CH]C=Cc1cccc([N+](=O)[O-])c1", "anion": "O=C(O)[CH-]C=Cc1cccc([N+](=O)[O-])c1", "electron_affinity_kcal_per_mol": 57.0}
{"radical": "[CH2]S(=O)(=O)CNC(=O)c1cccc(SC)c1", "anion": "[CH2-]S(=O)(=O)CNC(=O)c1cccc(SC)c1", "electron_affinity_kcal_per_mol": 62.4}
{"radical": "C=COC(C=C)B([O])O", "anion": "C=COC(C=C)B([O-])O", "electron_affinity_kcal_per_mol": 76.5}
{"radical": "COc1ccc(CC([O])(C#N)SC)cc1", "anion": "COc1ccc(CC([O-])(C#N)SC)cc1", "electron_affinity_kcal_per_mol": 77.8}
{"radical": "C[Si](C)(C)[C](C(=O)O)C(=O)O", "anion": "C[Si](C)(C)[C-](C(=O)O)C(=O)O", "electron_affinity_kcal_per_mol": 78.9}
{"radical": "CSc1cccc(C(=O)[N]CS(C)(=O)=O)c1", "anion": "CSc1cccc(C(=O)[N-]CS(C)(=O)=O)c1", "electron_affinity_kcal_per_mol": 87.7}
{"radical": "[O]C(=O)CC=Cc1cccc([N+](=O)[O-])c1", "anion": "O=C([O-])CC=Cc1cccc([N+](=O)[O-])c1", "electron_affinity_kcal_per_mol": 91.4}
{"radical": "C[Si](C)(C)C(C([O])=O)C(=O)O", "anion": "C[Si](C)(C)C(C(=O)[O-])C(=O)O", "electron_affinity_kcal_per_mol": 105.4}